Geometry of CC(=O)C[C@H](O)CC=O, C6H10O3 (computed, gas phase, Å, at the energy minimum):

Rotational constants (GHz): 2.540, 0.997, 0.785

19
C6H10O3
H 1.8906 1.0396 1.0022
H -1.1682 1.5357 2.3342
C 0.0143 0.7860 0.7183
H 0.6592 -1.3104 -2.8433
C -1.2027 0.7117 1.6160
H 2.4252 -1.3792 -2.6316
C -2.5220 0.7824 0.9078
H -0.0803 1.6594 0.0660
H -0.7287 -0.5991 -0.7647
C 1.3694 -0.3892 -1.0617
O 1.1271 0.9384 1.5816
C 1.4681 -1.4469 -2.1249
H 1.3427 -2.4356 -1.6836
H 0.2732 -1.3371 0.4807
C 0.1632 -0.4509 -0.1533
H -3.4089 0.7512 1.5649
O 2.2197 0.4710 -0.9384
O -2.6583 0.8744 -0.2897
H -1.1836 -0.2013 2.2195